# Calculated conformers (gas phase, atoms numbered as in the SMILES, hydrogens last, ±0.4 kJ/mol)

## CP(C)C/C(=N\O)c1ccc(F)cc1

| conformer | shape | energy above the lowest (kJ/mol) |
| --- | --- | --- |
| 1 | C1-P2-C4-C5 55°; P2-C4-C5-N6 93°; C5-N6-O7-H23 176°; C4-C5-C8-C9 -30° | 0.00 |
| 2 | C1-P2-C4-C5 -58°; P2-C4-C5-N6 -94°; C5-N6-O7-H23 -176°; C4-C5-C8-C9 -151° | 0.05 |
| 3 | C1-P2-C4-C5 70°; P2-C4-C5-N6 -99°; C5-N6-O7-H23 -177°; C4-C5-C8-C9 166° | 0.19 |
| 4 | C1-P2-C4-C5 -20°; P2-C4-C5-N6 94°; C5-N6-O7-H23 177°; C4-C5-C8-C9 18° | 2.62 |

## Cc1oc2cc3c(c(CCO)c2c1CCO)S[C@H](C)CC3

| conformer | shape | energy above the lowest (kJ/mol) |
| --- | --- | --- |
| 1 | C7-C8-C9-C10 84°; C8-C9-C10-O11 63°; C9-C10-O11-H30 -63°; C12-C13-C14-C15 -81°; C13-C14-C15-O16 -61° | 0.00 |
| 2 | C7-C8-C9-C10 76°; C8-C9-C10-O11 52°; C9-C10-O11-H30 -59°; C12-C13-C14-C15 97°; C13-C14-C15-O16 -81°; hydrogen bond O16-H···O11 1.83 Å | 0.24 |
| 3 | C7-C8-C9-C10 75°; C8-C9-C10-O11 57°; C9-C10-O11-H30 -60°; C12-C13-C14-C15 87°; C13-C14-C15-O16 -179° | 9.83 |
| 4 | C7-C8-C9-C10 -91°; C8-C9-C10-O11 -175°; C9-C10-O11-H30 -67°; C12-C13-C14-C15 81°; C13-C14-C15-O16 -178° | 11.52 |
| 5 | C7-C8-C9-C10 81°; C8-C9-C10-O11 154°; C9-C10-O11-H30 69°; C12-C13-C14-C15 74°; C13-C14-C15-O16 -156°; hydrogen bond O16-H···O11 2.06 Å | 12.05 |

## C=CO[C@H](Br)/C=C/c1cccs1

| conformer | shape | energy above the lowest (kJ/mol) |
| --- | --- | --- |
| 1 | C1-C2-O3-C4 7°; C2-O3-C4-Br5 -78°; O3-C4-C6-C7 3°; C6-C7-C8-C9 -179° | 0.00 |
| 2 | C1-C2-O3-C4 6°; C2-O3-C4-Br5 -77°; O3-C4-C6-C7 -131°; C6-C7-C8-C9 -177° | 0.67 |
| 3 | C1-C2-O3-C4 -174°; C2-O3-C4-Br5 -72°; O3-C4-C6-C7 4°; C6-C7-C8-C9 180° | 2.49 |
| 4 | C1-C2-O3-C4 -168°; C2-O3-C4-Br5 -70°; O3-C4-C6-C7 -130°; C6-C7-C8-C9 -175° | 4.08 |
| 5 | C1-C2-O3-C4 7°; C2-O3-C4-Br5 -77°; O3-C4-C6-C7 1°; C6-C7-C8-C9 -6° | 4.36 |

## C=CO[C@H](Br)/C=C\c1cccs1

| conformer | shape | energy above the lowest (kJ/mol) |
| --- | --- | --- |
| 1 | C1-C2-O3-C4 5°; C2-O3-C4-Br5 -78°; O3-C4-C6-C7 -143°; C6-C7-C8-C9 -32° | 0.00 |
| 2 | C1-C2-O3-C4 178°; C2-O3-C4-Br5 -73°; O3-C4-C6-C7 -143°; C6-C7-C8-C9 -32° | 3.03 |
| 3 | C1-C2-O3-C4 4°; C2-O3-C4-Br5 -77°; O3-C4-C6-C7 -104°; C6-C7-C8-C9 36° | 5.00 |
| 4 | C1-C2-O3-C4 173°; C2-O3-C4-Br5 -72°; O3-C4-C6-C7 -103°; C6-C7-C8-C9 37° | 8.59 |